Vibrations of CC(C)(CC(F)F)[C@@H]1C[C@H]2[C@@H](CN1)[C@]2(C)F, C12H20F3N (calculated, isolated molecules, harmonic)

Vibrational wavenumbers, cm⁻¹: 42, 48, 61, 89, 139, 151, 174, 188, 211, 240, 254, 267, 281, 286, 314, 323, 338, 378, 397, 416, 460, 472, 491, 531, 536, 552, 597, 681, 708, 790, 815, 824, 847, 878, 908, 944, 951, 958, 968, 979, 1011, 1020, 1034, 1043, 1067, 1090, 1102, 1125, 1142, 1151, 1159, 1168, 1191, 1202, 1228, 1244, 1272, 1290, 1315, 1325, 1334, 1352, 1362, 1377, 1386, 1397, 1407, 1411, 1425, 1428, 1441, 1473, 1475, 1478, 1487, 1494, 1494, 1505, 1507, 1518, 1520, 1521, 3004, 3022, 3029, 3040, 3045, 3052, 3052, 3076, 3098, 3099, 3108, 3113, 3117, 3123, 3128, 3132, 3149, 3168, 3180, 3537
Zero-point energy: 195.5 kcal/mol
Entropy at 298.15 K (vibrations below 60 cm^-1 counted as 60): 531.9 J/(mol K)
Rotational constants (GHz): 0.989, 0.280, 0.259